**Tautomers (computed, isolated molecules, 298.15 K, machine-learned potential, ±2 kJ/mol)**

tautomer A: tautomer B, ΔH (A to B) (kJ/mol), ΔG (A to B) (kJ/mol)
CC(O)=CCOC(=N)C[SiH3]: CC(=O)CCOC(=N)C[SiH3], -44.8, -43.5
C=C(O)CCOC(=N)C[SiH3]: CC(=O)CCOC(=N)C[SiH3], -44.3, -47.1
OC=CN=CCCO: O=CCN=CCCO, -11.4, -12.3
CC(O)=NCO[SiH2]c1ccco1: CC(=O)NCO[SiH2]c1ccco1, -51.9, -54.1
C=C(O)NCO[SiH2]c1ccco1: CC(=O)NCO[SiH2]c1ccco1, -100.3, -103.0
C#Cc1cccc2c1=NC(=C(O)OC)C=2: C#Cc1cccc2cc(C(=O)OC)[nH]c12, -138.7, -140.0
C#Cc1cccc2c1=NC(C(=O)OC)C=2: C#Cc1cccc2cc(C(=O)OC)[nH]c12, -158.1, -156.6